# Conformers, calculated (isolated molecules, atoms numbered as in the SMILES, hydrogens last, machine-learned potential, ±0.4 kJ/mol)

## C=CC[C@@H]1C(=O)NC(=O)[C@@H]1c1ccco1

conformer: shape | ΔE (kJ/mol)
1: C1-C2-C3-C4 -118°; C2-C3-C4-C5 -166°; C8-C10-C11-C12 123° | 0.00
2: C1-C2-C3-C4 -106°; C2-C3-C4-C5 56°; C8-C10-C11-C12 1° | 0.58
3: C1-C2-C3-C4 114°; C2-C3-C4-C5 -171°; C8-C10-C11-C12 124° | 1.70
4: C1-C2-C3-C4 4°; C2-C3-C4-C5 -166°; C8-C10-C11-C12 130° | 1.88
5: C1-C2-C3-C4 116°; C2-C3-C4-C5 51°; C8-C10-C11-C12 2° | 2.01

## CC#C[C@@H]1C(=O)NC(=O)[C@H]1B(O)O

1: C8-C10-B11-O12 146°; C10-B11-O12-H20 179°; C10-B11-O13-H21 6°; hydrogen bond O13-H···O9 2.03 Å | 0.00
2: C8-C10-B11-O12 160°; C10-B11-O12-H20 2°; C10-B11-O13-H21 2°; hydrogen bond O13-H···O9 2.03 Å | 9.62
3: C8-C10-B11-O12 79°; C10-B11-O12-H20 -178°; C10-B11-O13-H21 176° | 29.03